Computed conformers (isolated molecules, atoms numbered as in the SMILES, hydrogens last, ±0.4 kJ/mol)

C=CC(=O)/C=C\[C@@H](O)[Si](C)(C)C:

conformer,shape,energy above the lowest (kJ/mol)
1,C1-C2-C3-O4 1°; C2-C3-C5-C6 174°; C5-C6-C7-O8 -29°; C6-C7-O8-H19 46°; C6-C7-Si9-C10 173°; hydrogen bond O8-H···O4 1.74 Å,0.00
2,C1-C2-C3-O4 -169°; C2-C3-C5-C6 -164°; C5-C6-C7-O8 150°; C6-C7-O8-H19 -71°; C6-C7-Si9-C10 56°,5.25
3,C1-C2-C3-O4 -167°; C2-C3-C5-C6 -157°; C5-C6-C7-O8 0°; C6-C7-O8-H19 -36°; C6-C7-Si9-C10 58°; hydrogen bond O8-H···O4 1.75 Å,5.95
4,C1-C2-C3-O4 0°; C2-C3-C5-C6 -168°; C5-C6-C7-O8 152°; C6-C7-O8-H19 179°; C6-C7-Si9-C10 -176°,6.97

NC(=O)C/C=C/CS:

conformer,shape,energy above the lowest (kJ/mol)
1,H9-N1-C2-O3 0°; N1-C2-C4-C5 -29°; C2-C4-C5-C6 105°; C5-C6-C7-S8 106°; C6-C7-S8-H17 67°,0.00
2,H9-N1-C2-O3 -4°; N1-C2-C4-C5 -138°; C2-C4-C5-C6 129°; C5-C6-C7-S8 119°; C6-C7-S8-H17 -59°,1.85
3,H9-N1-C2-O3 -8°; N1-C2-C4-C5 -103°; C2-C4-C5-C6 119°; C5-C6-C7-S8 116°; C6-C7-S8-H17 -59°,2.00
4,H9-N1-C2-O3 -3°; N1-C2-C4-C5 -137°; C2-C4-C5-C6 130°; C5-C6-C7-S8 -118°; C6-C7-S8-H17 58°,2.29
5,H9-N1-C2-O3 -7°; N1-C2-C4-C5 -111°; C2-C4-C5-C6 122°; C5-C6-C7-S8 -119°; C6-C7-S8-H17 59°,2.62

CO/C(Cc1cccs1)=N/CCl:

conformer,shape,energy above the lowest (kJ/mol)
1,C1-O2-C3-C4 -176°; O2-C3-C4-C5 94°; C3-C4-C5-C6 122°; C3-N10-C11-Cl12 -79°,0.00
2,C1-O2-C3-C4 -179°; O2-C3-C4-C5 60°; C3-C4-C5-C6 94°; C3-N10-C11-Cl12 78°,4.38
3,C1-O2-C3-C4 -179°; O2-C3-C4-C5 57°; C3-C4-C5-C6 -104°; C3-N10-C11-Cl12 74°,4.61
4,C1-O2-C3-C4 178°; O2-C3-C4-C5 -57°; C3-C4-C5-C6 113°; C3-N10-C11-Cl12 -74°,4.65
5,C1-O2-C3-C4 -175°; O2-C3-C4-C5 100°; C3-C4-C5-C6 116°; C3-N10-C11-Cl12 104°,6.27